**Conformers, computed (gas phase, atoms numbered as in the SMILES, hydrogens last, machine-learned potential, ±0.004 eV)**

O=C(O)CCOCOCOC(F)(F)F

{"conformer": "1", "shape": "O1-C2-O3-H15 0°; O1-C2-C4-C5 -3°; C2-C4-C5-O6 179°; C4-C5-O6-C7 -178°; C5-O6-C7-O8 -70°", "relative_energy_ev": 0.000}
{"conformer": "2", "shape": "O1-C2-O3-H15 0°; O1-C2-C4-C5 19°; C2-C4-C5-O6 69°; C4-C5-O6-C7 -144°; C5-O6-C7-O8 -67°", "relative_energy_ev": 0.009}
{"conformer": "3", "shape": "O1-C2-O3-H15 0°; O1-C2-C4-C5 -2°; C2-C4-C5-O6 176°; C4-C5-O6-C7 87°; C5-O6-C7-O8 71°", "relative_energy_ev": 0.045}
{"conformer": "4", "shape": "O1-C2-O3-H15 -178°; O1-C2-C4-C5 141°; C2-C4-C5-O6 66°; C4-C5-O6-C7 177°; C5-O6-C7-O8 68°; hydrogen bond O3-H···O6 1.87 Å", "relative_energy_ev": 0.097}
{"conformer": "5", "shape": "O1-C2-O3-H15 -1°; O1-C2-C4-C5 -7°; C2-C4-C5-O6 178°; C4-C5-O6-C7 -179°; C5-O6-C7-O8 -72°", "relative_energy_ev": 0.111}

NC(=O)/C=C/C(=O)OCOC(F)(F)F

{"conformer": "1", "shape": "H15-N1-C2-O3 173°; N1-C2-C4-C5 177°; C4-C5-C6-O7 172°; C5-C6-O8-C9 175°; C6-O8-C9-O10 -84°", "relative_energy_ev": 0.000}
{"conformer": "2", "shape": "H15-N1-C2-O3 -177°; N1-C2-C4-C5 -177°; C4-C5-C6-O7 -171°; C5-C6-O8-C9 -174°; C6-O8-C9-O10 84°", "relative_energy_ev": 0.000}
{"conformer": "3", "shape": "H15-N1-C2-O3 -179°; N1-C2-C4-C5 -179°; C4-C5-C6-O7 1°; C5-C6-O8-C9 180°; C6-O8-C9-O10 -179°", "relative_energy_ev": 0.031}
{"conformer": "4", "shape": "H15-N1-C2-O3 -177°; N1-C2-C4-C5 -178°; C4-C5-C6-O7 3°; C5-C6-O8-C9 177°; C6-O8-C9-O10 -82°", "relative_energy_ev": 0.038}
{"conformer": "5", "shape": "H15-N1-C2-O3 3°; N1-C2-C4-C5 177°; C4-C5-C6-O7 174°; C5-C6-O8-C9 175°; C6-O8-C9-O10 -85°", "relative_energy_ev": 0.073}